# Isomers, computed (isolated molecules, 298.15 K, ±0.3 kcal/mol)

## C4H7BN4O4

isomer: relative enthalpy (kcal/mol)
C/C(=N/O)OB(O)n1ncc(O)n1: 0.0
C/C(=N\O)OB(O)n1ncc(O)n1: 2.0

## C16H15FO

OCCc1cccc(/C=C\c2ccc(F)cc2)c1: 2.0
OCCc1cccc(/C=C/c2ccc(F)cc2)c1: 0.0

## C18H25N3O2

CO[C@H](C#C[C@H]1C[C@@H](N(C)C)C[C@@H]2O[C@H]12)[C@@H](C)c1ncccn1: 0.9
CO[C@H](C#C[C@H]1C[C@H](N(C)C)C[C@H]2O[C@@H]12)[C@H](C)c1ncccn1: 0.0
CO[C@H](C#C[C@H]1C[C@@H](N(C)C)C[C@@H]2O[C@H]12)[C@H](C)c1ncccn1: 0.7
CO[C@H](C#C[C@H]1C[C@H](N(C)C)C[C@H]2O[C@@H]12)[C@@H](C)c1ncccn1: 0.4

## C9H17NS

CS[C@]12CCCC[C@H]1NCC2: 0.0
CS[C@]12CCCC[C@@H]1NCC2: 1.4